## Tautomers (computed, isolated molecules, 298.15 K, from a machine-learned potential, ±2 kJ/mol)

| tautomer A | tautomer B | ΔH (A to B) (kJ/mol) | ΔG (A to B) (kJ/mol) |
| --- | --- | --- | --- |
| CN(C)N1CCC(Cc2ccccc2)C=C1O | CN(C)N1CCC(Cc2ccccc2)CC1=O | -80 | -85 |
| OC(=CC(F)(F)F)CCl | O=C(CCl)CC(F)(F)F | -31 | -32 |
| OC(=CCl)CC(F)(F)F | O=C(CCl)CC(F)(F)F | -21 | -22 |
| O=C(OC=[N+]([O-])O)OCCl | O=C(OCCl)OC[N+](=O)[O-] | -73 | -72 |
| N=C(O)c1coc(C(F)(F)F)n1 | NC(=O)c1coc(C(F)(F)F)n1 | -57 | -59 |
| CC(C=[N+]([O-])O)CS | CC(CS)C[N+](=O)[O-] | -51 | -49 |
| NCC1C=C(O)N(Cl)C1 | NCC1CC(=O)N(Cl)C1 | -89 | -90 |
| C=C(O)C=C(O)Nc1cccc(C(C)(C)C)c1 | CC(=O)CC(=O)Nc1cccc(C(C)(C)C)c1 | -121 | -123 |
| CC(O)=CC(=O)Nc1cccc(C(C)(C)C)c1 | CC(=O)CC(=O)Nc1cccc(C(C)(C)C)c1 | 4 | 1 |
| CC(O)=CC(O)=Nc1cccc(C(C)(C)C)c1 | CC(=O)CC(=O)Nc1cccc(C(C)(C)C)c1 | -44 | -47 |
| CN(CCO)C(O)=CF | CN(CCO)C(=O)CF | -105 | -106 |
| OC(=Cc1ccco1)C(O)=CC(F)(F)F | O=C(Cc1ccco1)C(=O)CC(F)(F)F | -26 | -29 |
| O=C(CC(F)(F)F)C(O)=Cc1ccco1 | O=C(Cc1ccco1)C(=O)CC(F)(F)F | 15 | 11 |
| O=C(Cc1ccco1)C(O)=CC(F)(F)F | O=C(Cc1ccco1)C(=O)CC(F)(F)F | -20 | -21 |
| CSC(O)=COC(F)(F)F | CSC(=O)COC(F)(F)F | -79 | -78 |
| COC(N)(C=CO)OC | COC(N)(CC=O)OC | -20 | -20 |
| C=C(O)OCN=CCCc1ccccc1 | CC(=O)OCN=CCCc1ccccc1 | -117 | -117 |